# Electron affinities of radicals, calculated (gas phase, 298.15 K, machine-learned potential, ±0.02 eV)

radical	anion	electron affinity (eV)
[C]#Cc1cccnc1OS(C)(=O)=O	[C-]#Cc1cccnc1OS(C)(=O)=O	3.879
C#Cc1cccnc1OS([CH2])(=O)=O	C#Cc1cccnc1OS([CH2-])(=O)=O	2.680
[C]#CN1CCC(N(C)C)CC1	[C-]#CN1CCC(N(C)C)CC1	1.983
[C]#Cc1cccc(C(=O)OC)c1	[C-]#Cc1cccc(C(=O)OC)c1	3.372
[O]C(=O)C1CC(C2CC2)OC1=O	O=C([O-])C1CC(C2CC2)OC1=O	3.979
O=C(O)[C]1CC(C2CC2)OC1=O	O=C(O)[C-]1CC(C2CC2)OC1=O	3.039